## Proton affinities, computed (isolated molecules, 298.15 K, machine-learned potential, ±2 kJ/mol)

### CC(=O)CC(N)C#N

ion formed           atom  proton affinity (kJ/mol)
CC(=O)CC([NH3+])C#N  N     881
CC(=O)CC(N)C#[NH+]   N     822

### COc1cc(O)ccc1C(=O)O

ion formed                atom  proton affinity (kJ/mol)
COc1cc(O)ccc1C(O)=[OH+]   O     908
COc1cc(O)ccc1C(=O)[OH2+]  O     810
COc1cc([OH2+])ccc1C(=O)O  O     719

### O=C(CCl)C1CO1

ion formed         atom  proton affinity (kJ/mol)
[OH+]=C(CCl)C1CO1  O     796
O=C(CCl)C1C[OH+]1  O     789

### NC(=O)CNc1cccc(Cl)c1

ion formed                 atom  proton affinity (kJ/mol)
NC(=O)C[NH2+]c1cccc(Cl)c1  N     910
NC(=[OH+])CNc1cccc(Cl)c1   O     888

### CC1CCC(Sc2cccc(CCC(Cl)c3cc(F)[nH]n3)c2)C1

ion formed                                     atom  proton affinity (kJ/mol)
CC1CCC(Sc2cccc(CCC(Cl)c3cc(F)[nH][nH+]3)c2)C1  N     927
CC1CCC([SH+]c2cccc(CCC(Cl)c3cc(F)[nH]n3)c2)C1  S     874

### COC(NC(=O)c1ccccc1)OC

ion formed                 atom  proton affinity (kJ/mol)
COC(NC(=[OH+])c1ccccc1)OC  O     928

### N#CCON=O

ion formed    atom  proton affinity (kJ/mol)
[NH+]#CCON=O  N     763

### CSc1ccc2ccc(C(C)C)cc2n1

ion formed                   atom  proton affinity (kJ/mol)
CSc1ccc2ccc(C(C)C)cc2[nH+]1  N     967
C[SH+]c1ccc2ccc(C(C)C)cc2n1  S     848